# Conformers of COC(=O)N1CC[C@H](OC(C)=O)C1 (computed, gas phase, atoms numbered as in the SMILES, hydrogens last, from a machine-learned potential, ±0.1 kcal/mol)

{"conformer": "1", "shape": "C1-O2-C3-O4 0°; O2-C3-N5-C6 179°; C7-C8-O9-C10 168°; C8-O9-C10-C11 -179°", "delta_e_kcal_per_mol": 0.00}
{"conformer": "2", "shape": "C1-O2-C3-O4 1°; O2-C3-N5-C6 -3°; C7-C8-O9-C10 168°; C8-O9-C10-C11 180°", "delta_e_kcal_per_mol": 0.11}
{"conformer": "3", "shape": "C1-O2-C3-O4 0°; O2-C3-N5-C6 180°; C7-C8-O9-C10 82°; C8-O9-C10-C11 180°", "delta_e_kcal_per_mol": 0.16}
{"conformer": "4", "shape": "C1-O2-C3-O4 0°; O2-C3-N5-C6 177°; C7-C8-O9-C10 82°; C8-O9-C10-C11 -179°", "delta_e_kcal_per_mol": 0.16}
{"conformer": "5", "shape": "C1-O2-C3-O4 -1°; O2-C3-N5-C6 179°; C7-C8-O9-C10 82°; C8-O9-C10-C11 179°", "delta_e_kcal_per_mol": 0.22}